Calculated positions (Å), relaxed positions (Å), forces (eV/Å, ±0.009) and work on the way back, half of force times distance (eV), a distorted molecule. Atoms in the order of the SMILES, hydrogens last

C=C(C)COC(=O)/C=C/Cl

atom x y z x0 y0 z0 Fx Fy Fz work
C1 0.443 2.735 -1.362 0.443 2.735 -1.362 0.161 0.050 -0.153 0.000
C2 0.853 1.641 -0.717 0.853 1.641 -0.717 -1.431 0.430 0.569 0.000
C3 2.155 0.959 -1.005 2.155 0.959 -1.005 -0.209 -0.174 0.335 0.000
C4 -0.091 1.120 0.392 0.020 1.055 0.376 8.909 -4.628 -0.882 0.652
O5 -0.272 -0.313 0.020 -0.272 -0.313 0.020 -0.737 0.988 0.375 0.000
C6 -0.968 -0.992 0.944 -0.968 -0.992 0.944 0.062 -0.092 -0.109 0.000
O7 -1.329 -0.524 1.996 -1.329 -0.524 1.996 -0.093 -0.007 0.017 0.000
C8 -1.223 -2.375 0.487 -1.223 -2.375 0.487 -0.004 -0.062 0.090 0.000
C9 -1.915 -3.190 1.280 -1.915 -3.190 1.280 0.032 0.004 -0.040 0.000
Cl10 -2.277 -4.809 0.856 -2.277 -4.809 0.856 -0.005 -0.005 -0.001 0.000
H11 -0.508 3.197 -1.134 -0.508 3.197 -1.134 0.013 0.013 -0.022 0.000
H12 1.051 3.194 -2.128 1.051 3.194 -2.128 0.007 0.058 -0.042 0.000
H13 2.707 1.480 -1.784 2.707 1.480 -1.784 -0.071 0.045 0.020 0.000
H14 2.774 0.919 -0.107 2.774 0.919 -0.107 0.008 -0.007 -0.014 0.000
H15 1.986 -0.069 -1.323 1.986 -0.069 -1.323 0.005 -0.006 -0.002 0.000
H16 0.554 1.051 1.327 0.554 1.051 1.327 -1.213 0.453 -0.789 0.000
H17 -0.915 1.595 0.510 -0.915 1.595 0.510 -5.433 2.941 0.652 0.000
H18 -0.847 -2.682 -0.476 -0.847 -2.682 -0.476 0.007 -0.008 -0.021 0.000
H19 -2.290 -2.874 2.241 -2.290 -2.874 2.241 -0.007 0.007 0.016 0.000

Sum of the work: 0.652 eV. Energy above the relaxed shape: 0.600 eV